Effects of one substituent, computed (isolated molecules, 298.15 K, machine-learned potential, ±0.6 kcal/mol):

Bond dissociation enthalpy:

substituent: molecule; product; bond dissociation enthalpy (kcal/mol)
- bromo: CC(CCc1ccccc1)OC(=O)CBr; CC([O])CCc1ccccc1 + O=[C]CBr; 100.4
- ethyl: CCCC(=O)OC(C)CCc1ccccc1; CCC[C]=O + CC([O])CCc1ccccc1; 101.1
- H: CC(=O)OC(C)CCc1ccccc1; C[C]=O + CC([O])CCc1ccccc1; 101.1
- 2-hydroxyethyl: CC(CCc1ccccc1)OC(=O)CCCO; CC([O])CCc1ccccc1 + O=[C]CCCO; 103.1
- difluoromethyl: CC(CCc1ccccc1)OC(=O)CC(F)F; CC([O])CCc1ccccc1 + O=[C]CC(F)F; 102.9

- methylthio: CSCC(=O)Nc1cccc(CN)c1; CSCC(=O)[N]c1cccc(CN)c1 + [H]; 98.9
- acetamido: CC(=O)NCC(=O)Nc1cccc(CN)c1; CC(=O)NCC(=O)[N]c1cccc(CN)c1 + [H]; 97.7
- cyclopropyl: NCc1cccc(NC(=O)CC2CC2)c1; NCc1cccc([N]C(=O)CC2CC2)c1 + [H]; 96.2
- fluoro: NCc1cccc(NC(=O)CF)c1; NCc1cccc([N]C(=O)CF)c1 + [H]; 99.8
- vinyl: C=CCC(=O)Nc1cccc(CN)c1; C=CCC(=O)[N]c1cccc(CN)c1 + [H]; 98.6

Deprotonation enthalpy:

substituent: molecule; product; deprotonation enthalpy (kcal/mol)
- carbamoyl: NC(=O)CC(N)CC(F)(F)F; NC(=O)[CH-]C(N)CC(F)(F)F; 364.1
- nitro: NC(C[N+](=O)[O-])CC(F)(F)F; NC([CH-][N+](=O)[O-])CC(F)(F)F; 344.1
- acetyl: CC(=O)CC(N)CC(F)(F)F; CC(=O)[CH-]C(N)CC(F)(F)F; 355.2
- cyano: N#CCC(N)CC(F)(F)F; N#C[CH-]C(N)CC(F)(F)F; 363.0
- formyl: NC(CC=O)CC(F)(F)F; NC([CH-]C=O)CC(F)(F)F; 353.6